# Conformers of FC(F)(F)OCc1cccnc1, computed (gas phase, atoms numbered as in the SMILES, hydrogens last, from a machine-learned potential, ±0.1 kcal/mol)

conformer  shape                                                  relative energy (kcal/mol)
1          F1-C2-O5-C6 -178°; C2-O5-C6-C7 -172°; O5-C6-C7-C8 58°  0.00
2          F1-C2-O5-C6 64°; C2-O5-C6-C7 88°; O5-C6-C7-C8 48°      0.59